## Calculated reaction enthalpies from bond strengths (isolated molecules, 298.15 K, bond dissociation enthalpies in kJ/mol, ±3 kJ/mol)

N#Cc1ccc(C2=CC2C2CCC2)cc1 + ClCl (chlorine) -> N#Cc1ccc(C2=CC2C2CCC2Cl)cc1 + Cl (hydrogen chloride): ΔH -140 kJ/mol
  broken: C-H in N#Cc1ccc(C2=CC2C2CCC2)cc1 419, Cl-Cl in ClCl (chlorine) 242
  formed: C-Cl in N#Cc1ccc(C2=CC2C2CCC2Cl)cc1 370, H-Cl in Cl (hydrogen chloride) 431